Calculated enthalpies of homolysis (isolated molecules, 298.15 K, ±0.5 kcal/mol):

**CC(=O)COS(C)(=O)=O**

bond  radicals formed               enthalpy of homolysis (kcal/mol)
C-H   [CH2]S(=O)(=O)OCC(C)=O + [H]  104.7
C-H   [CH2]C(=O)COS(C)(=O)=O + [H]  96.9
C-H   CC(=O)[CH]OS(C)(=O)=O + [H]   92.8
C-C   [CH3] + CS(=O)(=O)OC[C]=O     86.4
C-C   C[C]=O + [CH2]OS(C)(=O)=O     82.9
C-O   [CH2]C(C)=O + CS([O])(=O)=O   80.9
O-S   CC(=O)C[O] + C[S](=O)=O       80.7
C-S   CC(=O)CO[S](=O)=O + [CH3]     78.5

**C#CCNS(=O)(=O)CN**

bond  radicals formed              enthalpy of homolysis (kcal/mol)
C-H   [C]#CCNS(=O)(=O)CN + [H]     133.6
C-C   [C]#C + [CH2]NS(=O)(=O)CN    117.8
N-H   C#CCNS(=O)(=O)C[NH] + [H]    103.5
N-H   C#CC[N]S(=O)(=O)CN + [H]     100.9
C-H   C#CCNS(=O)(=O)[CH]N + [H]    92.1
C-N   C#CCNS([CH2])(=O)=O + [NH2]  89.1
C-H   C#C[CH]NS(=O)(=O)CN + [H]    83.8
C-N   C#C[CH2] + [NH]S(=O)(=O)CN   74.6
N-S   C#CC[NH] + NC[S](=O)=O       72.0
C-S   C#CCN[S](=O)=O + [CH2]N      68.6

**CS(=O)(=O)C1CCC1**

bond  radicals formed             enthalpy of homolysis (kcal/mol)
C-H   [CH2]S(=O)(=O)C1CCC1 + [H]  104.6
C-H   CS(=O)(=O)C1C[CH]C1 + [H]   100.5
C-H   CS(=O)(=O)[C]1CCC1 + [H]    100.4
C-H   CS(=O)(=O)C1[CH]CC1 + [H]   99.7
C-S   C[S](=O)=O + [CH]1CCC1      74.2
C-S   [CH3] + O=[S](=O)C1CCC1     71.7

**C=CC1CCCCC1**

bond  radicals formed       enthalpy of homolysis (kcal/mol)
C-H   [CH]=CC1CCCCC1 + [H]  111.0
C-H   C=[C]C1CCCCC1 + [H]   107.8
C-C   [CH]=C + [CH]1CCCCC1  99.9
C-H   C=CC1[CH]CCCC1 + [H]  99.4
C-H   C=CC1CC[CH]CC1 + [H]  99.1
C-H   C=CC1C[CH]CCC1 + [H]  98.9
C-H   C=C[C]1CCCCC1 + [H]   83.7

**c1cc(C2CO2)ncn1**

bond  radicals formed          enthalpy of homolysis (kcal/mol)
C-H   [c]1cncnc1C1CO1 + [H]    115.2
C-H   [c]1nccc(C2CO2)n1 + [H]  108.9
C-H   [c]1cc(C2CO2)ncn1 + [H]  107.1
C-C   [c]1ccncn1 + [CH]1CO1    105.8
C-H   [CH]1OC1c1ccncn1 + [H]   104.2
C-H   c1cc([C]2CO2)ncn1 + [H]  97.7

**COc1cccnc1S**

bond  radicals formed        enthalpy of homolysis (kcal/mol)
C-H   COc1c[c]cnc1S + [H]    113.5
C-H   COc1[c]ccnc1S + [H]    112.3
C-H   COc1cc[c]nc1S + [H]    109.1
C-O   C[O] + Sc1[c]cccn1     102.1
C-H   [CH2]Oc1cccnc1S + [H]  98.2
S-H   COc1cccnc1[S] + [H]    86.6
C-S   COc1[c]nccc1 + [SH]    83.5
C-O   [CH3] + [O]c1cccnc1S   60.1